**Computed reaction enthalpies from bond strengths (isolated molecules, 298.15 K, bond dissociation enthalpies in kcal/mol, from a machine-learned potential, ±0.6 kcal/mol)**

CC(C)(C)c1cc2cccc(C#N)c2[nH]1 + chloromethane, CCl → methane, C + CC(C)(CCl)c1cc2cccc(C#N)c2[nH]1: ΔH -4.1 kcal/mol
  broken: H-C in CC(C)(C)c1cc2cccc(C#N)c2[nH]1 102.2, C-Cl in chloromethane, CCl 83.6
  formed: H-C in methane, C 104.7, C-Cl in CC(C)(CCl)c1cc2cccc(C#N)c2[nH]1 85.2

OCc1cccc2cc(C(F)(F)F)[nH]c12 + methane, C → Cc1cccc2cc(C(F)(F)F)[nH]c12 + methanol, CO: ΔH 6.7 kcal/mol
  broken: C-C in OCc1cccc2cc(C(F)(F)F)[nH]c12 103.3, C-H in methane, C 104.7
  formed: C-C in Cc1cccc2cc(C(F)(F)F)[nH]c12 105.3, C-H in methanol, CO 96.0